Reaction enthalpies from bond strengths (computed, gas phase, 298.15 K, bond dissociation enthalpies in kJ/mol, ±2 kJ/mol)

COc1cscn1 + Cl → Clc1cscn1 + CO
Broken: C-O in COc1cscn1 438.5, Cl-H in Cl 431.1
Formed: C-Cl in Clc1cscn1 405.0, O-H in CO 438.1
ΔH = 869.6 - 843.1 = 26.5 kJ/mol

C#CCC(=O)OCCl + CCl → C + C#CC(Cl)C(=O)OCCl
Broken: H-C in C#CCC(=O)OCCl 363.5, C-Cl in CCl 349.7
Formed: H-C in C 438.0, C-Cl in C#CC(Cl)C(=O)OCCl 265.6
ΔH = 713.2 - 703.6 = 9.6 kJ/mol

O=C1CC(O)C(=O)N1 + ClCl → O=C1CC(O)(Cl)C(=O)N1 + Cl
Broken: C-H in O=C1CC(O)C(=O)N1 351.5, Cl-Cl in ClCl 242.0
Formed: C-Cl in O=C1CC(O)(Cl)C(=O)N1 293.0, H-Cl in Cl 431.1
ΔH = 593.5 - 724.1 = -130.6 kJ/mol